Computed geometry and vibrations of CP(C)[C@H]1N[C@H](C(N)=O)CN[C@H](S(N)(=O)=O)[C@@]1(O)P(C)C, C10H24N4O4P2S (gas phase, Å, at the energy minimum):

45
CP(C)[C@H]1N[C@H](C(N)=O)CN[C@H](S(N)(=O)=O)[C@@]1(O)P(C)C C10H24N4O4P2S
C -0.3022 0.6798 -0.3951
H 1.8384 1.7220 -0.9173
H -0.4896 1.2428 0.5271
H 1.2080 -3.3306 -2.2934
H -2.4741 2.6103 -0.7419
H 3.7254 -0.2601 -1.9089
H 0.5575 -2.1840 2.1635
C -1.9657 -0.8788 0.5450
O 0.9185 1.5058 2.4503
C 0.9090 -2.7113 -1.4463
H 2.2187 -1.3500 0.9243
C -1.2387 1.3474 -3.1008
H -1.7625 3.9437 -1.6792
H -0.9121 -0.0260 2.2367
P 1.3987 -0.9899 -1.8489
H -2.3355 -1.8819 0.3049
C -3.2184 -0.0379 0.8372
S 1.7498 0.3359 2.4405
N 0.2352 -1.6163 1.3924
P -0.2884 2.0323 -1.6929
O 1.7414 -0.5213 3.5934
C 3.2197 -1.2036 -1.7241
H -1.2710 2.1180 -3.8709
H -4.5688 0.4081 2.2782
H -1.9882 -0.0680 -1.2768
H 3.8045 0.8207 3.0573
C 1.1047 0.0420 -0.2844
O 2.1131 1.0516 -0.2699
H -0.1685 -2.7673 -1.3246
O -3.7256 0.6513 -0.0300
H -1.5071 -1.6599 2.4839
H -1.1559 3.5946 -0.0588
H 3.4352 1.4454 1.5198
H -2.2667 1.0964 -2.8344
H -0.7287 0.4753 -3.5031
H 3.5186 -1.9138 -2.4958
N -1.2757 -0.3808 -0.6313
C -1.5513 3.1447 -0.9687
N 3.3293 0.6835 2.1752
H 3.5427 -1.5930 -0.7568
C -1.0397 -0.9988 1.7539
C 1.3151 -0.7444 1.0156
N -3.7694 -0.1631 2.0697
H -3.2703 -0.5795 2.8314
H 1.3905 -3.0911 -0.5459

Frequencies (harmonic, cm-1): 32, 45, 51, 58, 76, 89, 92, 114, 133, 152, 172, 181, 198, 202, 209, 216, 222, 235, 239, 241, 262, 265, 274, 282, 287, 306, 311, 325, 341, 348, 372, 392, 398, 425, 487, 496, 510, 516, 542, 558, 574, 600, 610, 645, 662, 697, 703, 720, 725, 730, 737, 752, 771, 834, 839, 870, 880, 898, 904, 914, 919, 928, 935, 968, 978, 982, 1013, 1052, 1083, 1101, 1104, 1123, 1158, 1178, 1214, 1226, 1257, 1277, 1294, 1312, 1316, 1320, 1324, 1332, 1336, 1342, 1364, 1382, 1390, 1404, 1424, 1459, 1463, 1467, 1472, 1477, 1478, 1481, 1489, 1517, 1526, 1537, 1557, 1633, 1751, 3008, 3011, 3027, 3027, 3031, 3032, 3034, 3073, 3087, 3106, 3109, 3112, 3123, 3128, 3146, 3148, 3159, 3518, 3545, 3554, 3600, 3602, 3641, 3740
Zero-point energy: 231.0 kcal/mol
Entropy at 298.15 K (vibrations below 60 cm^-1 counted as 60): 691.9 J/(mol K)
Rotational constants (GHz): 0.291, 0.239, 0.191